Calculated positions (Å) and forces (eV/Å, ±0.009), a distorted molecule. Atoms in the order of the SMILES, hydrogens last

C=C[C@H](S/C=C/[C@@H]1CO1)c1ccccc1:

Energy above the relaxed shape: 0.402 eV

atom	x (Å)	y (Å)	z (Å)	Fx (eV/Å)	Fy (eV/Å)	Fz (eV/Å)
C1	-2.790	-0.466	-0.168	1.215	1.059	0.799
C2	-1.596	-0.973	0.250	-1.978	0.833	-1.086
C3	-0.466	-0.145	0.692	0.404	0.173	0.234
S4	0.922	-0.191	-0.494	0.000	-0.101	-0.262
C5	0.149	0.476	-1.924	0.905	0.241	0.500
C6	0.848	1.255	-2.762	-1.122	-0.391	-0.796
C7	0.240	1.722	-4.021	-2.218	-0.037	-0.292
C8	0.988	1.989	-5.232	1.354	0.491	0.117
O9	0.547	3.090	-4.405	-0.275	-0.701	-0.292
C10	0.084	-0.598	2.012	0.295	0.177	1.025
C11	0.043	0.268	3.134	0.597	-1.460	0.304
C12	0.529	-0.193	4.388	-0.665	0.690	-2.182
C13	1.058	-1.470	4.471	0.039	0.909	2.134
C14	1.087	-2.318	3.412	-0.504	0.849	-1.745
C15	0.626	-1.881	2.164	-0.317	-0.161	-0.103
H16	-3.597	-1.118	-0.467	0.004	0.116	-0.090
H17	-2.955	0.656	-0.128	0.059	-1.564	-0.113
H18	-1.439	-2.019	0.168	0.183	-0.850	0.127
H19	-0.777	0.883	0.783	-0.133	0.398	0.000
H20	-0.880	0.197	-2.079	-0.210	0.047	-0.176
H21	1.872	1.524	-2.634	0.511	0.109	0.410
H22	-0.863	1.456	-4.214	1.701	0.375	0.623
H23	0.557	1.888	-6.224	-0.116	0.095	0.258
H24	2.078	1.884	-5.170	-0.406	-0.157	-0.263
H25	-0.347	1.260	3.027	-0.172	0.305	-0.009
H26	0.470	0.490	5.210	0.157	0.004	0.484
H27	1.432	-1.746	5.452	0.030	-0.347	-0.220
H28	1.474	-3.280	3.499	0.602	-1.445	0.197
H29	0.644	-2.563	1.303	0.062	0.342	0.417